**Binding of pairs of molecules (calculated, isolated molecules, best geometry found, against the relaxed molecules far apart, machine-learned potential, ±0.4 kJ/mol)**

| pair | energy gained on contact (kJ/mol) | closest contact |
| --- | --- | --- |
| [OH3+] with Cl | 63.3 | H···Cl 1.91 Å |